## Heats of reaction (computed, gas phase, 298.15 K, ±3 kJ/mol)

reaction: type | heat of reaction (kJ/mol) | ΔG (kJ/mol)
NC(=O)C(NCOCCl)c1c[nH]c(CCO)n1 → NC(=O)C(NCOCCl)c1c[nH]c(CC=O)n1 + hydrogen, [H][H]: loss of hydrogen from the alcohol | 81.8 | 45.9
NC(=O)C(NCOCCl)c1c[nH]c(CCO)n1 → C=Cc1nc(C(NCOCCl)C(N)=O)c[nH]1 + water, O: loss of water | 38.5 | -9.0
NC(=O)C(NCOCCl)c1c[nH]c(CCO)n1 + nitric acid, O[N+](=O)[O-] → NC(=O)C(NCOCCl)c1nc(CCO)[nH]c1[N+](=O)[O-] + water, O: nitration of the aromatic ring with nitric acid | -109.4 | -99.5
NC(=O)C(NCOCCl)c1c[nH]c(CCO)n1 + methane, C → Cc1c[nH]c(CCO)n1 + NC(=O)CNCOCCl: exchange of groups with methane | 23.8 | 9.6
NC(=O)C(NCOCCl)c1c[nH]c(CCO)n1 + chlorine, ClCl → NC(=O)C(NC(Cl)OCCl)c1c[nH]c(CCO)n1 + hydrogen chloride, Cl: chlorination of a saturated carbon | -128.7 | -121.8
NC(=O)C(NCOCCl)c1c[nH]c(CCO)n1 + methane, C → CCc1nc(C(NCOCCl)C(N)=O)c[nH]1 + methanol, CO: exchange of groups with methane | 35.3 | 24.4
NC(=O)C(NCOCCl)c1c[nH]c(CCO)n1 + chlorine, ClCl → NC(=O)C(NCOCCl)c1nc(CCO)[nH]c1Cl + hydrogen chloride, Cl: chlorination of the aromatic ring | -106.7 | -101.4
NC(=O)C(NCOCCl)c1c[nH]c(CCO)n1 + chlorine, ClCl → NC(=O)C(NCOCCl)c1c[nH]c(C(Cl)CO)n1 + hydrogen chloride, Cl: chlorination of a saturated carbon | -117.8 | -111.6
C=CCOC(=O)c1cccc(N(C)C)c1 + chlorine, ClCl → C=CC(Cl)OC(=O)c1cccc(N(C)C)c1 + hydrogen chloride, Cl: chlorination of a saturated carbon | -125.3 | -122.6
C=CCOC(=O)c1cccc(N(C)C)c1 + chlorine, ClCl → C=CCOC(=O)c1cc(Cl)cc(N(C)C)c1 + hydrogen chloride, Cl: chlorination of the aromatic ring | -124.0 | -123.4
C=CCOC(=O)c1cccc(N(C)C)c1 + water, O → allyl alcohol, C=CCO + CN(C)c1cccc(C(=O)O)c1: hydrolysis of the C(=O)-O bond | 15.9 | 8.1
C=CCOC(=O)c1cccc(N(C)C)c1 + hydrogen bromide, Br → CN(C)c1cccc(C(=O)OCCCBr)c1: addition of hydrogen bromide to the C=C bond | -78.3 | -30.2
C=CCOC(=O)c1cccc(N(C)C)c1 + chlorine, ClCl → C=CCOC(=O)c1cccc(N(C)CCl)c1 + hydrogen chloride, Cl: chlorination of a saturated carbon | -138.1 | -134.5
C=CCOC(=O)c1cccc(N(C)C)c1 + nitric acid, O[N+](=O)[O-] → C=CCOC(=O)c1ccc([N+](=O)[O-])c(N(C)C)c1 + water, O: nitration of the aromatic ring with nitric acid | -103.2 | -96.2
C=CCOC(=O)c1cccc(N(C)C)c1 + water, O → CN(C)c1cccc(C(=O)OCCCO)c1: addition of water to the C=C bond | -41.6 | 6.0
C=CCOC(=O)c1cccc(N(C)C)c1 + hydrogen, [H][H] → CCCOC(=O)c1cccc(N(C)C)c1: hydrogenation of the C=C bond | -133.0 | -97.3
COc1ccc(CCN(C)C)cc1 + methane, C → CCc1ccc(OC)cc1 + trimethylamine, CN(C)C: exchange of groups with methane | 15.7 | 8.6
COc1ccc(CCN(C)C)cc1 + nitric acid, O[N+](=O)[O-] → COc1ccc(CCN(C)C)c([N+](=O)[O-])c1 + water, O: nitration of the aromatic ring with nitric acid | -126.2 | -115.6
COc1ccc(CCN(C)C)cc1 + methane, C → CCN(C)C + COc1ccc(C)cc1: exchange of groups with methane | 12.6 | 0.3
COc1ccc(CCN(C)C)cc1 + chlorine, ClCl → COc1ccc(C(Cl)CN(C)C)cc1 + hydrogen chloride, Cl: chlorination of a saturated carbon | -123.8 | -120.3
COc1ccc(CCN(C)C)cc1 + chlorine, ClCl → COc1ccc(CCN(C)C)cc1Cl + hydrogen chloride, Cl: chlorination of the aromatic ring | -116.7 | -113.9
COc1ccc(CCN(C)C)cc1 + chlorine, ClCl → COc1ccc(CCN(C)C)c(Cl)c1 + hydrogen chloride, Cl: chlorination of the aromatic ring | -126.6 | -122.8
COc1ccc(CCN(C)C)cc1 + chlorine, ClCl → COc1ccc(CCN(C)CCl)cc1 + hydrogen chloride, Cl: chlorination of a saturated carbon | -144.7 | -142.3
COc1ccc(CCN(C)C)cc1 + nitric acid, O[N+](=O)[O-] → COc1ccc(CCN(C)C)cc1[N+](=O)[O-] + water, O: nitration of the aromatic ring with nitric acid | -106.1 | -99.2
Sc1ccc(C2CC2)nc1 + hydrogen, [H][H] → CC(C)c1ccc(S)cn1: opening of the three-membered ring with hydrogen | -149.9 | -116.1
Sc1ccc(C2CC2)nc1 + nitric acid, O[N+](=O)[O-] → O=[N+]([O-])c1cc(C2CC2)ncc1S + water, O: nitration of the aromatic ring with nitric acid | -103.1 | -93.6
Sc1ccc(C2CC2)nc1 + chlorine, ClCl → Sc1ccc(C2CC2)nc1Cl + hydrogen chloride, Cl: chlorination of the aromatic ring | -131.9 | -127.3
Sc1ccc(C2CC2)nc1 + chlorine, ClCl → Sc1ccc(C2(Cl)CC2)nc1 + hydrogen chloride, Cl: chlorination of a saturated carbon | -119.3 | -114.4
Sc1ccc(C2CC2)nc1 + nitric acid, O[N+](=O)[O-] → O=[N+]([O-])c1cc(S)cnc1C1CC1 + water, O: nitration of the aromatic ring with nitric acid | -106.1 | -99.1
Sc1ccc(C2CC2)nc1 + chlorine, ClCl → Sc1cnc(C2CC2)c(Cl)c1 + hydrogen chloride, Cl: chlorination of the aromatic ring | -118.4 | -115.3
Sc1ccc(C2CC2)nc1 + hydrogen, [H][H] → CCCc1ccc(S)cn1: opening of the three-membered ring with hydrogen | -144.4 | -111.2
Sc1ccc(C2CC2)nc1 + chlorine, ClCl → Sc1ccc(C2CC2Cl)nc1 + hydrogen chloride, Cl: chlorination of a saturated carbon | -119.8 | -116.6
C#CCS(=O)(=O)NCOC + chlorine, ClCl → C#CC(Cl)S(=O)(=O)NCOC + hydrogen chloride, Cl: chlorination of a saturated carbon | -86.8 | -85.6
C#CCS(=O)(=O)NCOC + methane, C → acetylene, C#C + CCS(=O)(=O)NCOC: exchange of groups with methane | 16.6 | 14.9
C#CCS(=O)(=O)NCOC + chlorine, ClCl → C#CCS(=O)(=O)NC(Cl)OC + hydrogen chloride, Cl: chlorination of a saturated carbon | -128.5 | -125.8
C#CCS(=O)(=O)NCOC + methane, C → propyne, C#CC + COCNS(C)(=O)=O: exchange of groups with methane | 0.6 | -6.6
C#CCS(=O)(=O)NCOC + hydrogen, [H][H] → C=CCS(=O)(=O)NCOC: hydrogenation of the C#C bond to C=C | -180.2 | -143.8
CC(=O)OC1COC(C(=O)N=[N+]=[N-])C1 + acetylene, C#C → CC(=O)OC1COC(C(=O)n2ccnn2)C1: addition of acetylene to the azide | -248.7 | -196.1
CC(=O)OC1COC(C(=O)N=[N+]=[N-])C1 + chlorine, ClCl → CC(=O)OC1COC(Cl)(C(=O)N=[N+]=[N-])C1 + hydrogen chloride, Cl: chlorination of a saturated carbon | -124.9 | -121.0
CC(=O)OC1COC(C(=O)N=[N+]=[N-])C1 → CC(=O)OC1COC(N=C=O)C1 + nitrogen, N#N: rearrangement of the acyl azide to the isocyanate | -253.4 | -298.6
CC(=O)OC1COC(C(=O)N=[N+]=[N-])C1 + chlorine, ClCl → CC(=O)OC1(Cl)COC(C(=O)N=[N+]=[N-])C1 + hydrogen chloride, Cl: chlorination of a saturated carbon | -111.8 | -108.5
CC(=O)OC1COC(C(=O)N=[N+]=[N-])C1 + water, O → acetic acid, CC(=O)O + [N-]=[N+]=NC(=O)C1CC(O)CO1: hydrolysis of the C(=O)-O bond | 10.4 | 4.6
CC(=O)OC1COC(C(=O)N=[N+]=[N-])C1 + methane, C → ethane, CC + [N-]=[N+]=NC(=O)C1CC(OC=O)CO1: exchange of groups with methane | 44.3 | 42.7
CC(=O)OC1COC(C(=O)N=[N+]=[N-])C1 + hydrogen, [H][H] → CC(=O)OC1COC(C(N)=O)C1 + nitrogen, N#N: reduction of the azide with hydrogen | -366.2 | -372.9
N#Cc1cc(F)no1 + methane, C → hydrogen cyanide, C#N + Cc1cc(F)no1: exchange of groups with methane | -8.3 | -11.6
N#Cc1cc(F)no1 + water, O → NC(=O)c1cc(F)no1: addition of water to the C≡N bond | -103.4 | -57.2
N#Cc1cc(F)no1 + chlorine, ClCl → N#Cc1onc(F)c1Cl + hydrogen chloride, Cl: chlorination of the aromatic ring | -91.7 | -90.2
N#Cc1cc(F)no1 + nitric acid, O[N+](=O)[O-] → N#Cc1onc(F)c1[N+](=O)[O-] + water, O: nitration of the aromatic ring with nitric acid | -63.4 | -58.6
C=CC(C)CNC(C)=O + chlorine, ClCl → C=CC(C)(Cl)CNC(C)=O + hydrogen chloride, Cl: chlorination of a saturated carbon | -136.5 | -131.0
C=CC(C)CNC(C)=O + bromine, BrBr → CC(=O)NCC(C)C(Br)CBr: addition of bromine to the C=C bond | -117.2 | -65.2
C=CC(C)CNC(C)=O + hydrogen chloride, Cl → CC(=O)NCC(C)CCCl: addition of hydrogen chloride to the C=C bond | -56.2 | -9.6
C=CC(C)CNC(C)=O + methane, C → C=CC(C)C + N-methylacetamide, CNC(C)=O: exchange of groups with methane | 24.0 | 12.0
C=CC(C)CNC(C)=O + hydrogen bromide, Br → CC(=O)NCC(C)CCBr: addition of hydrogen bromide to the C=C bond | -69.8 | -22.6
C=CC(C)CNC(C)=O + 1,3-butadiene, C=CC=C → CC(=O)NCC(C)C1CC=CCC1: Diels-Alder reaction with 1,3-butadiene | -156.6 | -92.3
C=CC(C)CNC(C)=O + water, O → CC(=O)NCC(C)CCO: addition of water to the C=C bond | -45.0 | 10.2
CC(=O)OC(O)(C#N)Cc1ccc(Cl)cc1 + nitric acid, O[N+](=O)[O-] → CC(=O)OC(O)(C#N)Cc1ccc(Cl)cc1[N+](=O)[O-] + water, O: nitration of the aromatic ring with nitric acid | -113.7 | -104.2
CC(=O)OC(O)(C#N)Cc1ccc(Cl)cc1 + nitric acid, O[N+](=O)[O-] → CC(=O)OC(O)(C#N)Cc1ccc(Cl)c([N+](=O)[O-])c1 + water, O: nitration of the aromatic ring with nitric acid | -98.8 | -91.8
CC(=O)OC(O)(C#N)Cc1ccc(Cl)cc1 + water, O → acetic acid, CC(=O)O + N#CC(O)(O)Cc1ccc(Cl)cc1: hydrolysis of the C(=O)-O bond | 4.3 | -4.6
CC(=O)OC(O)(C#N)Cc1ccc(Cl)cc1 + chlorine, ClCl → CC(=O)OC(O)(C#N)Cc1ccc(Cl)c(Cl)c1 + hydrogen chloride, Cl: chlorination of the aromatic ring | -114.1 | -110.4
CC(=O)OC(O)(C#N)Cc1ccc(Cl)cc1 + water, O → CC(=O)OC(O)(Cc1ccc(Cl)cc1)C(N)=O: addition of water to the C≡N bond | -104.6 | -54.9
CC(=O)OC(O)(C#N)Cc1ccc(Cl)cc1 + methane, C → ethane, CC + N#CC(O)(Cc1ccc(Cl)cc1)OC=O: exchange of groups with methane | 47.9 | 46.4
CC(=O)OC(O)(C#N)Cc1ccc(Cl)cc1 + chlorine, ClCl → CC(=O)OC(O)(C#N)C(Cl)c1ccc(Cl)cc1 + hydrogen chloride, Cl: chlorination of a saturated carbon | -103.7 | -100.4
CC(=O)OC(O)(C#N)Cc1ccc(Cl)cc1 → CC(=O)OC(C#N)=Cc1ccc(Cl)cc1 + water, O: loss of water | 63.6 | 12.5
Cc1ccc(SC2Sc3nn[nH]c3C2N)c(F)c1 + hydrogen peroxide, OO → Cc1ccc(S(=O)C2Sc3nn[nH]c3C2N)c(F)c1 + water, O: oxidation of the sulfur atom with hydrogen peroxide | -197.5 | -193.9
Cc1ccc(SC2Sc3nn[nH]c3C2N)c(F)c1 + nitric acid, O[N+](=O)[O-] → Cc1cc(F)c(SC2Sc3nn[nH]c3C2N)c([N+](=O)[O-])c1 + water, O: nitration of the aromatic ring with nitric acid | -93.5 | -87.5
Cc1ccc(SC2Sc3nn[nH]c3C2N)c(F)c1 + chlorine, ClCl → NC1c2[nH]nnc2SC1Sc1ccc(CCl)cc1F + hydrogen chloride, Cl: chlorination of a saturated carbon | -103.9 | -102.2
Cc1ccc(SC2Sc3nn[nH]c3C2N)c(F)c1 + hydrogen peroxide, OO → Cc1ccc(SC2C(N)c3[nH]nnc3S2=O)c(F)c1 + water, O: oxidation of the sulfur atom with hydrogen peroxide | -198.6 | -193.9
Cc1ccc(SC2Sc3nn[nH]c3C2N)c(F)c1 + nitric acid, O[N+](=O)[O-] → Cc1cc(F)c(SC2Sc3nn[nH]c3C2N)cc1[N+](=O)[O-] + water, O: nitration of the aromatic ring with nitric acid | -114.3 | -104.7
Cc1ccc(SC2Sc3nn[nH]c3C2N)c(F)c1 + chlorine, ClCl → Cc1ccc(SC2Sc3nn[nH]c3C2(N)Cl)c(F)c1 + hydrogen chloride, Cl: chlorination of a saturated carbon | -123.9 | -120.8
Cc1ccc(SC2Sc3nn[nH]c3C2N)c(F)c1 + chlorine, ClCl → Cc1ccc(SC2Sc3nn[nH]c3C2N)c(F)c1Cl + hydrogen chloride, Cl: chlorination of the aromatic ring | -114.9 | -110.6
Cc1ccc(SC2Sc3nn[nH]c3C2N)c(F)c1 + chlorine, ClCl → Cc1cc(F)c(SC2Sc3nn[nH]c3C2N)c(Cl)c1 + hydrogen chloride, Cl: chlorination of the aromatic ring | -104.4 | -103.3
C#CC1CN(O)CCO1 + chlorine, ClCl → C#CC1CN(O)CC(Cl)O1 + hydrogen chloride, Cl: chlorination of a saturated carbon | -132.0 | -129.4
C#CC1CN(O)CCO1 + hydrogen, [H][H] → C=CC1CN(O)CCO1: hydrogenation of the C#C bond to C=C | -181.5 | -143.9
C#CC1CN(O)CCO1 + chlorine, ClCl → C#CC1(Cl)CN(O)CCO1 + hydrogen chloride, Cl: chlorination of a saturated carbon | -122.8 | -119.4
C#CC1CN(O)CCO1 + methane, C → acetylene, C#C + CC1CN(O)CCO1: exchange of groups with methane | 8.1 | 8.6